Reaction energies, calculated (gas phase, 298.15 K, machine-learned potential, ±0.03 eV):

reaction: type; ΔH (eV); Gibbs energy of reaction (eV); log10 K
C=CC=CNC(C=C)C(F)F + Cl (hydrogen chloride) = C=CC=CNC(C(F)F)C(C)Cl: addition of hydrogen chloride to the C=C bond; -0.761; -0.311; 5.3